Calculated reaction energies (isolated molecules, 298.15 K, from a machine-learned potential, ±0.8 kcal/mol)

{"reaction": "OCc1cc(C(F)(F)F)nc(C2CC2)n1 + C (methane) ⇌ Cc1cc(CO)nc(C2CC2)n1 + FC(F)F (fluoroform)", "type": "exchange of groups with methane", "reaction_enthalpy_kcal_per_mol": 0.4, "delta_g_kcal_per_mol": -2.0}
{"reaction": "OCc1cc(C(F)(F)F)nc(C2CC2)n1 + O[N+](=O)[O-] (nitric acid) ⇌ O=[N+]([O-])c1c(CO)nc(C2CC2)nc1C(F)(F)F + O (water)", "type": "nitration of the aromatic ring with nitric acid", "reaction_enthalpy_kcal_per_mol": -17.6, "delta_g_kcal_per_mol": -15.7}
{"reaction": "OCc1cc(C(F)(F)F)nc(C2CC2)n1 ⇌ O=Cc1cc(C(F)(F)F)nc(C2CC2)n1 + [H][H] (hydrogen)", "type": "loss of hydrogen from the alcohol", "reaction_enthalpy_kcal_per_mol": 20.0, "delta_g_kcal_per_mol": 11.4}
{"reaction": "OCc1cc(C(F)(F)F)nc(C2CC2)n1 + ClCl (chlorine) ⇌ OCc1cc(C(F)(F)F)nc(C2CC2Cl)n1 + Cl (hydrogen chloride)", "type": "chlorination of a saturated carbon", "reaction_enthalpy_kcal_per_mol": -27.2, "delta_g_kcal_per_mol": -26.6}
{"reaction": "OCc1cc(C(F)(F)F)nc(C2CC2)n1 + [H][H] (hydrogen) ⇌ CC(C)c1nc(CO)cc(C(F)(F)F)n1", "type": "opening of the three-membered ring with hydrogen", "reaction_enthalpy_kcal_per_mol": -35.0, "delta_g_kcal_per_mol": -27.2}
{"reaction": "OCc1cc(C(F)(F)F)nc(C2CC2)n1 + ClCl (chlorine) ⇌ OCc1cc(C(F)(F)F)nc(C2(Cl)CC2)n1 + Cl (hydrogen chloride)", "type": "chlorination of a saturated carbon", "reaction_enthalpy_kcal_per_mol": -25.6, "delta_g_kcal_per_mol": -24.5}
{"reaction": "OCc1cc(C(F)(F)F)nc(C2CC2)n1 + ClCl (chlorine) ⇌ OCc1nc(C2CC2)nc(C(F)(F)F)c1Cl + Cl (hydrogen chloride)", "type": "chlorination of the aromatic ring", "reaction_enthalpy_kcal_per_mol": -24.3, "delta_g_kcal_per_mol": -23.3}
{"reaction": "OCc1cc(C(F)(F)F)nc(C2CC2)n1 + [H][H] (hydrogen) ⇌ CCCc1nc(CO)cc(C(F)(F)F)n1", "type": "opening of the three-membered ring with hydrogen", "reaction_enthalpy_kcal_per_mol": -33.7, "delta_g_kcal_per_mol": -26.2}
{"reaction": "OCc1cc(S)nc(C(F)(F)F)n1 + ClCl (chlorine) ⇌ OC(Cl)c1cc(S)nc(C(F)(F)F)n1 + Cl (hydrogen chloride)", "type": "chlorination of a saturated carbon", "reaction_enthalpy_kcal_per_mol": -32.0, "delta_g_kcal_per_mol": -30.9}
{"reaction": "OCc1cc(S)nc(C(F)(F)F)n1 + C (methane) ⇌ Cc1nc(S)cc(CO)n1 + FC(F)F (fluoroform)", "type": "exchange of groups with methane", "reaction_enthalpy_kcal_per_mol": -2.2, "delta_g_kcal_per_mol": -4.6}
{"reaction": "OCc1cc(S)nc(C(F)(F)F)n1 + O[N+](=O)[O-] (nitric acid) ⇌ O=[N+]([O-])c1c(S)nc(C(F)(F)F)nc1CO + O (water)", "type": "nitration of the aromatic ring with nitric acid", "reaction_enthalpy_kcal_per_mol": -19.7, "delta_g_kcal_per_mol": -17.2}
{"reaction": "OCc1cc(S)nc(C(F)(F)F)n1 ⇌ O=Cc1cc(S)nc(C(F)(F)F)n1 + [H][H] (hydrogen)", "type": "loss of hydrogen from the alcohol", "reaction_enthalpy_kcal_per_mol": 19.8, "delta_g_kcal_per_mol": 11.2}
{"reaction": "OCc1cc(S)nc(C(F)(F)F)n1 + ClCl (chlorine) ⇌ OCc1nc(C(F)(F)F)nc(S)c1Cl + Cl (hydrogen chloride)", "type": "chlorination of the aromatic ring", "reaction_enthalpy_kcal_per_mol": -27.8, "delta_g_kcal_per_mol": -26.9}